## Computed enthalpies of isomers (gas phase, 298.15 K, ±2 kJ/mol)

### C7H12BrNO3

isomer	relative enthalpy (kJ/mol)
CC(=O)NCC(=O)O[C@@H](C)CBr	10.7
CC(=O)N[C@@H](Br)CCOC(C)=O	0.0
COC(=O)CC[C@@H](Br)NC(C)=O	8.6

### C7H12N2O3

isomer	relative enthalpy (kJ/mol)
CON1CC[C@@H](C(N)=O)CC1=O	202.5
CCN1CC[C@@H]([N+](=O)[O-])CC1=O	318.3
CC(=O)ON1CC[C@@H](N)CC1=O	185.1
NC(=O)N1CC[C@@H](CO)CC1=O	0.0
NC(=O)[C@@H]1CCN(CO)C(=O)C1	19.7

### C14H16N2O2S

isomer	relative enthalpy (kJ/mol)
O=C(O)c1cccnc1/C=N\C=C\C1CCSCC1	44.3
O=C(O)c1cccnc1/C=N\C=C/C1CCSCC1	33.1
O=C(O)c1cccnc1/C=N/C=C\C1CCSCC1	0.0
O=C(O)c1cccnc1/C=N/C=C/C1CCSCC1	2.8